Geometry and vibrations, computed (gas phase, Å, at the energy minimum):

CN(C)CC(=O)C(=O)O, C5H9NO3

18
CN(C)CC(=O)C(=O)O
C -1.789 0.823 -1.269
N -0.539 0.838 -0.529
C 0.571 1.120 -1.426
C -0.357 -0.416 0.153
C 0.709 -0.387 1.207
O 1.428 0.548 1.476
C 0.886 -1.687 2.012
O 0.218 -2.665 1.826
O 1.848 -1.599 2.926
H -1.811 0.041 -2.043
H -1.929 1.787 -1.754
H -2.621 0.658 -0.586
H 0.670 0.351 -2.208
H 1.499 1.178 -0.865
H 0.404 2.080 -1.909
H -1.281 -0.711 0.657
H -0.117 -1.258 -0.522
H 2.209 -0.700 2.855

Vibrational wavenumbers, cm⁻¹: 59, 73, 123, 145, 251, 257, 272, 343, 377, 386, 399, 455, 539, 690, 706, 733, 851, 884, 982, 1051, 1071, 1111, 1126, 1179, 1212, 1240, 1310, 1321, 1396, 1434, 1442, 1445, 1480, 1497, 1502, 1515, 1519, 1778, 1842, 2918, 2944, 2952, 3069, 3082, 3097, 3130, 3152, 3660
Zero-point energy: 383 kJ/mol
Entropy at 298.15 K (vibrations below 60 cm^-1 counted as 60): 404.1 J/(mol K)
Rotational constants (GHz): 3.487, 0.905, 0.771

CSCSC(=O)Cc1ccc(C#N)cc1, C11H11NOS2

26
CSCSC(=O)Cc1ccc(C#N)cc1
C -2.177 -0.636 -1.197
S -2.239 -2.215 -2.060
C -0.619 -2.200 -2.835
S 0.761 -2.234 -1.667
C 1.217 -0.523 -1.692
O 0.776 0.292 -2.465
C 2.169 -0.158 -0.567
C 1.346 0.409 0.562
C 0.894 1.728 0.498
C 0.071 2.239 1.490
C -0.310 1.426 2.560
C -1.166 1.949 3.585
N -1.859 2.371 4.411
C 0.138 0.106 2.632
C 0.960 -0.395 1.633
H -2.012 0.181 -1.894
H -3.142 -0.514 -0.711
H -1.397 -0.644 -0.437
H -0.553 -3.092 -3.451
H -0.481 -1.313 -3.453
H 2.723 -1.036 -0.237
H 2.864 0.587 -0.953
H 1.179 2.349 -0.339
H -0.280 3.259 1.442
H -0.162 -0.516 3.463
H 1.298 -1.421 1.682

Vibrational wavenumbers, cm⁻¹: 18, 28, 40, 63, 79, 98, 133, 143, 192, 203, 240, 260, 283, 331, 392, 407, 414, 450, 503, 548, 554, 598, 655, 675, 686, 716, 727, 773, 776, 817, 835, 853, 869, 950, 975, 978, 990, 999, 1041, 1048, 1131, 1185, 1200, 1203, 1219, 1229, 1236, 1301, 1319, 1349, 1357, 1423, 1444, 1470, 1481, 1490, 1546, 1613, 1658, 1740, 2281, 3042, 3068, 3072, 3131, 3132, 3148, 3152, 3188, 3193, 3211, 3212
Zero-point energy: 513 kJ/mol
Entropy at 298.15 K (vibrations below 60 cm^-1 counted as 60): 529.1 J/(mol K)
Rotational constants (GHz): 0.783, 0.280, 0.238

NC[C@H]1S[C@H](F)[C@H]2NCCC[C@H]21, C8H15FN2S

27
NC[C@H]1S[C@H](F)[C@H]2NCCC[C@H]21
N 3.060 -0.227 -1.164
C 1.830 -0.045 -1.930
C 0.873 0.839 -1.151
S -0.665 1.064 -2.118
C -1.712 1.196 -0.656
F -2.409 2.399 -0.632
C -0.797 1.136 0.576
N -1.427 0.680 1.800
C -1.789 -0.732 1.792
C -0.541 -1.566 1.559
C 0.114 -1.188 0.234
C 0.430 0.305 0.212
H 3.664 -0.894 -1.624
H 3.576 0.643 -1.115
H 1.371 -1.021 -2.084
H 1.988 0.394 -2.922
H 1.333 1.821 -1.012
H -2.472 0.417 -0.674
H -0.483 2.172 0.729
H -2.226 1.261 2.016
H -2.532 -0.983 1.019
H -2.235 -0.969 2.757
H 0.158 -1.386 2.379
H -0.797 -2.626 1.567
H 1.034 -1.753 0.087
H -0.561 -1.438 -0.591
H 1.215 0.500 0.945

Vibrational wavenumbers, cm⁻¹: 58, 103, 118, 170, 196, 215, 237, 286, 330, 333, 381, 411, 425, 467, 492, 517, 609, 638, 739, 770, 818, 832, 853, 890, 913, 936, 959, 992, 1019, 1029, 1043, 1070, 1083, 1098, 1133, 1161, 1173, 1188, 1196, 1211, 1248, 1267, 1275, 1304, 1320, 1326, 1347, 1354, 1376, 1385, 1391, 1407, 1424, 1429, 1486, 1496, 1501, 1518, 1524, 1659, 2943, 2993, 3020, 3029, 3040, 3042, 3070, 3086, 3089, 3093, 3095, 3098, 3502, 3539, 3589
Zero-point energy: 618 kJ/mol
Entropy at 298.15 K (vibrations below 60 cm^-1 counted as 60): 437.7 J/(mol K)
Rotational constants (GHz): 1.023, 0.767, 0.503

NC[C@H]1S[C@H](F)[C@@H]2NCCC[C@@H]21, C8H15FN2S

27
NC[C@H]1S[C@H](F)[C@@H]2NCCC[C@@H]21
N 3.102 2.394 0.448
C 1.914 1.676 0.876
C 0.987 1.184 -0.237
S 1.913 0.102 -1.399
C 0.967 -1.376 -1.033
F 0.059 -1.643 -2.052
C 0.250 -1.113 0.289
N -0.791 -2.093 0.562
C -2.086 -1.833 -0.075
C -2.552 -0.386 0.035
C -1.480 0.558 -0.494
C -0.187 0.363 0.292
H 3.672 1.801 -0.141
H 2.848 3.205 -0.101
H 1.336 2.332 1.531
H 2.232 0.822 1.477
H 0.632 2.043 -0.810
H 1.625 -2.239 -0.980
H 1.019 -1.244 1.054
H -0.920 -2.151 1.563
H -2.808 -2.507 0.384
H -2.009 -2.107 -1.126
H -2.761 -0.146 1.083
H -3.485 -0.259 -0.518
H -1.300 0.360 -1.553
H -1.801 1.598 -0.407
H -0.377 0.657 1.330

Vibrational wavenumbers, cm⁻¹: 58, 106, 131, 141, 217, 237, 249, 308, 316, 332, 353, 407, 446, 474, 483, 548, 646, 676, 701, 779, 800, 813, 862, 868, 902, 913, 924, 951, 998, 1039, 1052, 1067, 1089, 1112, 1127, 1150, 1159, 1179, 1188, 1231, 1241, 1252, 1299, 1304, 1330, 1333, 1355, 1368, 1375, 1388, 1395, 1397, 1403, 1411, 1487, 1488, 1498, 1507, 1510, 1663, 3008, 3013, 3030, 3037, 3047, 3052, 3063, 3076, 3081, 3087, 3116, 3118, 3496, 3538, 3583
Zero-point energy: 618 kJ/mol
Entropy at 298.15 K (vibrations below 60 cm^-1 counted as 60): 435.5 J/(mol K)
Rotational constants (GHz): 1.419, 0.619, 0.519

NC[C@H]1S[C@@H](F)[C@H]2NCCC[C@H]21, C8H15FN2S

27
NC[C@H]1S[C@@H](F)[C@H]2NCCC[C@H]21
N -3.176 -0.343 0.545
C -2.255 -1.355 0.029
C -0.918 -1.222 0.737
S 0.203 -2.583 0.227
C 1.655 -1.540 0.087
F 1.972 -1.315 -1.249
C 1.315 -0.233 0.805
N 2.276 0.821 0.516
C 2.040 1.553 -0.734
C 0.584 1.947 -0.954
C -0.326 0.726 -0.859
C -0.160 0.088 0.516
H -3.415 -0.550 1.506
H -4.042 -0.358 0.024
H -2.618 -2.382 0.149
H -2.116 -1.189 -1.039
H -1.086 -1.348 1.810
H 2.520 -2.034 0.521
H 1.408 -0.470 1.869
H 2.267 1.476 1.286
H 2.372 0.929 -1.561
H 2.680 2.434 -0.714
H 0.283 2.681 -0.200
H 0.481 2.425 -1.930
H -0.066 0.013 -1.645
H -1.368 1.015 -0.997
H -0.507 0.812 1.257

Vibrational wavenumbers, cm⁻¹: 61, 115, 129, 180, 205, 224, 251, 259, 322, 337, 375, 408, 417, 470, 483, 550, 624, 700, 733, 781, 806, 818, 851, 865, 881, 928, 948, 958, 1013, 1016, 1053, 1063, 1080, 1099, 1130, 1159, 1175, 1187, 1202, 1220, 1238, 1267, 1286, 1311, 1327, 1328, 1352, 1369, 1373, 1383, 1392, 1403, 1412, 1426, 1487, 1499, 1505, 1510, 1523, 1658, 2993, 3014, 3022, 3036, 3043, 3048, 3063, 3076, 3098, 3098, 3116, 3118, 3502, 3536, 3588
Zero-point energy: 619 kJ/mol
Entropy at 298.15 K (vibrations below 60 cm^-1 counted as 60): 434.4 J/(mol K)
Rotational constants (GHz): 1.144, 0.750, 0.539

NC[C@H]1S[C@@H](F)[C@H]2NCCC[C@@H]21, C8H15FN2S

27
NC[C@H]1S[C@@H](F)[C@H]2NCCC[C@@H]21
N -0.536 0.278 -3.002
C -1.176 1.242 -2.117
C -1.315 0.690 -0.706
S -2.499 -0.727 -0.665
C -1.447 -1.764 0.357
F -0.736 -2.683 -0.412
C -0.468 -0.811 1.013
N 0.616 -1.492 1.692
C 1.575 -0.515 2.212
C 2.078 0.486 1.172
C 0.914 1.196 0.479
C -0.034 0.152 -0.089
H -0.478 0.649 -3.939
H -1.096 -0.565 -3.047
H -2.164 1.571 -2.459
H -0.544 2.132 -2.066
H -1.738 1.470 -0.068
H -2.046 -2.339 1.057
H -1.029 -0.245 1.767
H 1.078 -2.103 1.027
H 2.408 -1.060 2.654
H 1.079 0.026 3.023
H 2.738 1.211 1.650
H 2.671 -0.045 0.421
H 0.378 1.816 1.206
H 1.281 1.859 -0.306
H 0.490 -0.428 -0.854

Vibrational wavenumbers, cm⁻¹: 55, 102, 122, 154, 207, 224, 262, 277, 315, 350, 369, 391, 415, 462, 487, 553, 597, 707, 718, 790, 799, 865, 869, 878, 889, 907, 952, 966, 1002, 1012, 1070, 1093, 1098, 1133, 1144, 1149, 1170, 1175, 1195, 1222, 1240, 1267, 1285, 1302, 1319, 1336, 1354, 1364, 1373, 1380, 1386, 1394, 1417, 1428, 1483, 1490, 1500, 1502, 1516, 1652, 2982, 3006, 3009, 3023, 3028, 3045, 3053, 3059, 3074, 3080, 3096, 3125, 3497, 3506, 3592
Zero-point energy: 618 kJ/mol
Entropy at 298.15 K (vibrations below 60 cm^-1 counted as 60): 436.9 J/(mol K)
Rotational constants (GHz): 1.141, 0.717, 0.535